**Enthalpies of isomers (calculated, isolated molecules, 298.15 K)**

C12H19NOS2 (±0.3 kcal/mol):

isomer: relative enthalpy (kcal/mol)
C=CN1C[C@]2(C(C)(C)C)[C@H](C(=O)S)C[C@@H]2S1: 0.0
C=CN1C[C@]2(C(C)(C)C)[C@@H](C[C@H]2C(=O)S)S1: 2.7
C=CN1C[C@]2(C(C)(C)C)[C@H](C[C@@H]2C(=O)S)S1: 31.5
C=CN1C[C@@]2(C(C)(C)C)[C@H](C(=O)S)C[C@@H]2S1: 36.1

C10H13NO (±0.2 kcal/mol):

NC/C=C\[C@H](O)c1ccccc1: 0.0
NC/C=C/[C@H](O)c1ccccc1: 0.4

C5H7FO (±0.17 kcal/mol):

C=CCO/C=C\F: 0.0
C=CCO/C=C/F: 0.2

C7H7F2NO (±0.2 kcal/mol):

N#CCCC(=O)/C=C/C(F)F: 0.0
N#CCCC(=O)/C=C\C(F)F: 1.8

C5H6O6S (±0.5 kcal/mol):

CC(=O)OC(=O)C(=O)S(C)(=O)=O: 0.0
O=S(=O)(O)Oc1ccc(CO)o1: 9.7
COC(=O)C(=O)C(=O)S(C)(=O)=O: 19.0

C11H11NO (±0.2 kcal/mol):

C=C[C@H]1C(=O)N[C@@H]1c1ccccc1: 0.0
C=C[C@H]1C(=O)N[C@H]1c1ccccc1: 0.4

C2H5NO3 (±0.16 kcal/mol):

OC/C(O)=N/O: 0.0
OC/C(O)=N\O: 4.4

C9H18N2OSi (±0.2 kcal/mol):

CO/C(CCC#N)=N/C[Si](C)(C)C: 0.0
CO/C(CCC#N)=N\C[Si](C)(C)C: 2.1